A distorted molecule, calculated positions (Å), displacements from the relaxed shape (Å), forces (kJ/mol/Å, ±0.9) and work on the way back, half of force times distance (kJ/mol). Atoms in the order of the SMILES, hydrogens last

CC(=O)O/C(CCN)=N\O:

atom x y z dx dy dz Fx Fy Fz work
C1 -1.215 -2.297 1.536 -0.013 -0.014 -0.003 -37.4 -10.0 -100.6 -0.5
C2 -0.589 -1.374 0.505 -0.009 0.017 -0.010 145.3 -200.9 -95.0 1.9
O3 0.185 -1.741 -0.388 0.029 -0.021 -0.017 -169.8 109.7 171.7 5.1
O4 -0.929 -0.102 0.759 0.024 -0.010 0.029 17.5 54.7 -71.6 1.1
C5 -0.620 0.805 -0.276 0.030 -0.008 -0.005 -22.1 -85.0 209.5 0.5
C6 0.400 1.772 0.024 -0.012 -0.033 -0.020 50.0 159.8 69.6 3.6
C7 1.768 1.147 0.153 -0.032 -0.009 -0.003 125.8 129.7 -112.8 2.4
N8 2.309 0.509 -1.041 0.010 -0.013 0.008 -20.7 -43.3 84.6 -0.5
N9 -1.259 0.836 -1.330 0.009 0.007 0.051 -135.1 -26.0 -216.1 6.2
O10 -2.223 -0.182 -1.428 -0.007 0.012 0.031 41.3 22.9 50.9 -0.8
H11 -2.322 -2.313 1.372 -0.045 -0.008 -0.001 92.8 -10.2 11.3 2.1
H12 -1.031 -1.875 2.506 -0.005 0.010 -0.030 2.8 7.3 48.4 0.7
H13 -0.765 -3.297 1.445 0.024 -0.017 -0.002 -35.6 48.9 3.3 0.8
H14 0.386 2.546 -0.749 -0.024 -0.012 -0.007 8.0 -21.7 0.3 0.0
H15 0.153 2.295 0.971 -0.006 0.004 -0.018 4.2 -34.4 -33.4 -0.2
H16 2.476 1.943 0.434 -0.029 0.016 -0.032 -24.9 -21.6 1.3 -0.2
H17 1.795 0.446 0.923 0.007 0.037 -0.027 -9.9 -115.1 130.9 3.9
H18 1.707 -0.259 -1.295 0.003 -0.002 0.009 -5.7 -26.4 -10.0 0.0
H19 2.285 1.154 -1.789 -0.007 -0.019 0.034 5.9 65.8 -89.3 2.2
H20 -2.523 -0.042 -2.317 0.042 0.034 0.028 -32.3 -4.3 -53.0 1.5

Sum of the work: 29.9 kJ/mol. Energy above the relaxed shape: 29.7 kJ/mol